A distorted molecule, calculated positions (Å) and forces (kJ/mol/Å, ±0.9). Atoms in the order of the SMILES, hydrogens last

# CCC=C=CCO

Energy above the relaxed shape: 631.7 kJ/mol

atom x y z Fx Fy Fz
C1 -0.759 1.744 -0.806 -190.2 -94.9 -286.3
C2 -1.173 0.496 -1.858 909.5 99.7 506.5
C3 -0.722 -0.875 -0.980 -831.5 168.8 -2431.0
C4 -0.391 -0.907 0.072 868.2 -255.9 2306.5
C5 0.176 -1.178 1.376 170.6 201.2 -1031.7
C6 1.669 -1.043 1.516 -591.5 -546.4 711.4
O7 1.896 -0.083 2.366 391.9 -728.9 712.4
H8 -1.060 2.687 -1.278 -2.1 -10.2 16.4
H9 0.292 1.818 -0.621 47.2 -41.8 24.5
H10 -1.372 1.585 0.067 21.4 6.5 41.8
H11 -0.569 0.539 -2.765 5.7 -11.2 20.0
H12 -2.092 0.506 -2.074 -699.6 -10.5 -128.7
H13 -0.945 -1.609 -1.899 82.5 42.7 263.1
H14 -0.585 -1.287 1.946 -369.6 -93.6 503.0
H15 1.912 -2.027 2.148 26.3 162.7 -172.2
H16 2.171 -0.937 0.737 379.7 17.4 -707.4
H17 1.764 0.700 2.173 -218.5 1094.4 -348.2